Conformers of CSc1nnnn1[Si@@](C)(CS)CN(C)c1ccccc1F, computed (gas phase, atoms numbered as in the SMILES, hydrogens last, machine-learned potential, ±0.1 kcal/mol)

conformer: shape, ΔE (kcal/mol)
1: C1-S2-C3-N4 18°; N6-N7-Si8-C9 -124°; N7-Si8-C10-S11 71°; Si8-C10-S11-H30 -63°; N7-Si8-C12-N13 57°, 0.00
2: C1-S2-C3-N4 2°; N6-N7-Si8-C9 174°; N7-Si8-C10-S11 -61°; Si8-C10-S11-H30 -59°; N7-Si8-C12-N13 73°, 0.22
3: C1-S2-C3-N4 -2°; N6-N7-Si8-C9 8°; N7-Si8-C10-S11 -53°; Si8-C10-S11-H30 -48°; N7-Si8-C12-N13 74°, 0.43
4: C1-S2-C3-N4 2°; N6-N7-Si8-C9 110°; N7-Si8-C10-S11 56°; Si8-C10-S11-H30 52°; N7-Si8-C12-N13 103°, 0.47
5: C1-S2-C3-N4 -2°; N6-N7-Si8-C9 110°; N7-Si8-C10-S11 64°; Si8-C10-S11-H30 65°; N7-Si8-C12-N13 -153°, 0.50